Reaction energies, calculated (gas phase, 298.15 K, ±0.4 to 1 kcal/mol):

reaction	type	reaction enthalpy (kcal/mol)	ΔG (kcal/mol)
C#CCN=CC=CO + ClCl ⇌ C#CC(Cl)N=CC=CO + Cl	chlorination of a saturated carbon	-26.8	-26.3
C#CCN=CC=CO + O ⇌ C#CCN=CCC(O)O	addition of water to the C=C bond	-5.4	5.3
C#CCN=CC=CO + Br ⇌ C#CCN=CC(Br)CO	addition of hydrogen bromide to the C=C bond	-3.5	6.8
C#CCN=CC=CO + C=CC=C ⇌ C#CCN=CC1CC=CCC1O	Diels-Alder reaction with 1,3-butadiene	-28.8	-14.4
O=C(O)c1cccc(S(=O)(=O)NCBr)c1 + O[N+](=O)[O-] ⇌ O=C(O)c1cccc(S(=O)(=O)NCBr)c1[N+](=O)[O-] + O	nitration of the aromatic ring with nitric acid	-19.7	-17.5
O=C(O)c1cccc(S(=O)(=O)NCBr)c1 + Cl ⇌ O=C(O)c1cccc(S(=O)(=O)NCCl)c1 + Br	exchange of bromine for chlorine	2.1	1.8
O=C(O)c1cccc(S(=O)(=O)NCBr)c1 + N ⇌ NCNS(=O)(=O)c1cccc(C(=O)O)c1 + Br	exchange of bromine for amino	3.3	3.2
O=C(O)c1cccc(S(=O)(=O)NCBr)c1 + ClCl ⇌ O=C(O)c1cccc(S(=O)(=O)NCBr)c1Cl + Cl	chlorination of the aromatic ring	-17.8	-17.3
Oc1cc(C(F)F)ccn1 + ClCl ⇌ Oc1cc(C(F)(F)Cl)ccn1 + Cl	chlorination of a saturated carbon	-29.3	-28.4
Oc1cc(C(F)F)ccn1 + O[N+](=O)[O-] ⇌ O=[N+]([O-])c1cnc(O)cc1C(F)F + O	nitration of the aromatic ring with nitric acid	-25.1	-23.3
Oc1cc(C(F)F)ccn1 + C ⇌ Cc1ccnc(O)c1 + FCF	exchange of groups with methane	3.8	1.4
Oc1cc(C(F)F)ccn1 + ClCl ⇌ Oc1cc(C(F)F)cc(Cl)n1 + Cl	chlorination of the aromatic ring	-29.8	-29.3
CSC1CC1 + OO ⇌ CS(=O)C1CC1 + O	oxidation of the sulfur atom with hydrogen peroxide	-53.1	-51.4
CSC1CC1 + [H][H] ⇌ CCCSC	opening of the three-membered ring with hydrogen	-35.8	-28.3
CSC1CC1 + ClCl ⇌ CSC1CC1Cl + Cl	chlorination of a saturated carbon	-28.1	-27.8
CSC1CC1 + ClCl ⇌ ClCSC1CC1 + Cl	chlorination of a saturated carbon	-27.7	-27.2